Bonds broken and formed, computed (isolated molecules, 298.15 K, bond dissociation enthalpies in kcal/mol, ±0.7 kcal/mol):

COC(Cc1ccco1)=NCc1ccco1 + ClCl (chlorine) -> Clc1ccco1 (2-chlorofuran) + COC(CCl)=NCc1ccco1; broken C-C in COC(Cc1ccco1)=NCc1ccco1 105.4, Cl-Cl in ClCl (chlorine) 57.8; formed C-Cl in Clc1ccco1 (2-chlorofuran) 101.1, C-Cl in COC(CCl)=NCc1ccco1 75.4; ΔH 163.2 - 176.5 = -13.3 kcal/mol